## Computed conformers (isolated molecules, atoms numbered as in the SMILES, hydrogens last, ±0.1 kcal/mol)

### CS[C@H]1CC[C@@H](CN)CC1

conformer	shape	relative energy (kcal/mol)
1	C1-S2-C3-C4 166°; C5-C6-C7-N8 -62°; C6-C7-N8-H22 73°; S2 on C3 axial; C7 on C6 equatorial	0.00
2	C1-S2-C3-C4 72°; C5-C6-C7-N8 -175°; C6-C7-N8-H22 -62°; S2 on C3 axial; C7 on C6 equatorial	0.08
3	C1-S2-C3-C4 166°; C5-C6-C7-N8 -63°; C6-C7-N8-H22 174°; S2 on C3 axial; C7 on C6 equatorial	0.10
4	C1-S2-C3-C4 72°; C5-C6-C7-N8 63°; C6-C7-N8-H22 -59°; S2 on C3 axial; C7 on C6 equatorial	0.41
5	C1-S2-C3-C4 71°; C5-C6-C7-N8 64°; C6-C7-N8-H22 171°; S2 on C3 axial; C7 on C6 equatorial	0.77

### CS[C@H]1CC[C@H](CN)CC1

conformer	shape	relative energy (kcal/mol)
1	C1-S2-C3-C4 68°; C5-C6-C7-N8 63°; C6-C7-N8-H22 69°; S2 on C3 equatorial; C7 on C6 equatorial	0.00
2	C1-S2-C3-C4 169°; C5-C6-C7-N8 -61°; C6-C7-N8-H22 76°; S2 on C3 equatorial; C7 on C6 equatorial	0.48
3	C1-S2-C3-C4 -63°; C5-C6-C7-N8 63°; C6-C7-N8-H22 170°; S2 on C3 equatorial; C7 on C6 equatorial	0.57
4	C1-S2-C3-C4 165°; C5-C6-C7-N8 170°; C6-C7-N8-H22 -67°	5.23
5	C1-S2-C3-C4 165°; C5-C6-C7-N8 169°; C6-C7-N8-H22 61°	5.52